Bond dissociation enthalpy by substituent (calculated, isolated molecules, 298.15 K, ±0.6 kcal/mol)

| substituent | molecule | product | bond dissociation enthalpy (kcal/mol) |
| --- | --- | --- | --- |
| methylthio | CSCOC(=O)c1cccc(C(C)C)c1 | CSCOC(=O)c1c[c]cc(C(C)C)c1 + [H] | 112.4 |
| dimethylamino | CC(C)c1cccc(C(=O)OCN(C)C)c1 | CC(C)c1c[c]cc(C(=O)OCN(C)C)c1 + [H] | 112.7 |
| isopropyl | CC(C)COC(=O)c1cccc(C(C)C)c1 | CC(C)COC(=O)c1c[c]cc(C(C)C)c1 + [H] | 112.7 |
| ethyl | CCCOC(=O)c1cccc(C(C)C)c1 | CCCOC(=O)c1c[c]cc(C(C)C)c1 + [H] | 112.7 |
| aminomethyl | CC(C)c1cccc(C(=O)OCCN)c1 | CC(C)c1c[c]cc(C(=O)OCCN)c1 + [H] | 112.7 |
| methyl | CCOC(=O)c1cccc(C(C)C)c1 | CCOC(=O)c1c[c]cc(C(C)C)c1 + [H] | 112.7 |
| tert-butyl | CC(C)c1cccc(C(=O)OCC(C)(C)C)c1 | CC(C)c1c[c]cc(C(=O)OCC(C)(C)C)c1 + [H] | 112.7 |
| methoxycarbonyl | COC(=O)COC(=O)c1cccc(C(C)C)c1 | COC(=O)COC(=O)c1c[c]cc(C(C)C)c1 + [H] | 112.8 |
| carboxy | CC(C)c1cccc(C(=O)OCC(=O)O)c1 | CC(C)c1c[c]cc(C(=O)OCC(=O)O)c1 + [H] | 112.8 |
| acetamido | CC(=O)NCOC(=O)c1cccc(C(C)C)c1 | CC(=O)NCOC(=O)c1c[c]cc(C(C)C)c1 + [H] | 112.8 |
| acetyl | CC(=O)COC(=O)c1cccc(C(C)C)c1 | CC(=O)COC(=O)c1c[c]cc(C(C)C)c1 + [H] | 112.8 |
| mercapto | CC(C)c1cccc(C(=O)OCS)c1 | CC(C)c1c[c]cc(C(=O)OCS)c1 + [H] | 112.8 |
| hydroxy | CC(C)c1cccc(C(=O)OCO)c1 | CC(C)c1c[c]cc(C(=O)OCO)c1 + [H] | 112.8 |
| hydroxymethyl | CC(C)c1cccc(C(=O)OCCO)c1 | CC(C)c1c[c]cc(C(=O)OCCO)c1 + [H] | 112.8 |
| bromo | CC(C)c1cccc(C(=O)OCBr)c1 | CC(C)c1c[c]cc(C(=O)OCBr)c1 + [H] | 112.9 |
| carbamoyl | CC(C)c1cccc(C(=O)OCC(N)=O)c1 | CC(C)c1c[c]cc(C(=O)OCC(N)=O)c1 + [H] | 112.9 |
| fluoro | CC(C)c1cccc(C(=O)OCF)c1 | CC(C)c1c[c]cc(C(=O)OCF)c1 + [H] | 112.9 |
| trifluoromethyl | CC(C)c1cccc(C(=O)OCC(F)(F)F)c1 | CC(C)c1c[c]cc(C(=O)OCC(F)(F)F)c1 + [H] | 113.0 |
| methylsulfonyl | CC(C)c1cccc(C(=O)OCS(C)(=O)=O)c1 | CC(C)c1c[c]cc(C(=O)OCS(C)(=O)=O)c1 + [H] | 113.0 |
| nitro | CC(C)c1cccc(C(=O)OC[N+](=O)[O-])c1 | CC(C)c1c[c]cc(C(=O)OC[N+](=O)[O-])c1 + [H] | 113.0 |

| substituent | molecule | product | bond dissociation enthalpy (kcal/mol) |
| --- | --- | --- | --- |
| tert-butyl | CN(C)c1cccc(NC(=O)CC(C)(C)C)c1 | CN(C)c1cccc([NH])c1 + CC(C)(C)C[C]=O | 83.5 |
| cyclopropyl | CN(C)c1cccc(NC(=O)CC2CC2)c1 | CN(C)c1cccc([NH])c1 + O=[C]CC1CC1 | 84.9 |
| vinyl | C=CCC(=O)Nc1cccc(N(C)C)c1 | C=CC[C]=O + CN(C)c1cccc([NH])c1 | 85.0 |
| bromo | CN(C)c1cccc(NC(=O)CBr)c1 | CN(C)c1cccc([NH])c1 + O=[C]CBr | 85.2 |
| trifluoromethyl | CN(C)c1cccc(NC(=O)CC(F)(F)F)c1 | CN(C)c1cccc([NH])c1 + O=[C]CC(F)(F)F | 85.5 |
| amino | CN(C)c1cccc(NC(=O)CN)c1 | CN(C)c1cccc([NH])c1 + NC[C]=O | 85.7 |
| mercapto | CN(C)c1cccc(NC(=O)CS)c1 | CN(C)c1cccc([NH])c1 + O=[C]CS | 85.8 |
| acetoxy | CC(=O)OCC(=O)Nc1cccc(N(C)C)c1 | CC(=O)OC[C]=O + CN(C)c1cccc([NH])c1 | 85.8 |
| aminomethyl | CN(C)c1cccc(NC(=O)CCN)c1 | CN(C)c1cccc([NH])c1 + NCC[C]=O | 86.1 |
| chloro | CN(C)c1cccc(NC(=O)CCl)c1 | CN(C)c1cccc([NH])c1 + O=[C]CCl | 86.3 |
| dimethylamino | CN(C)CC(=O)Nc1cccc(N(C)C)c1 | CN(C)C[C]=O + CN(C)c1cccc([NH])c1 | 86.3 |
| hydroxy | CN(C)c1cccc(NC(=O)CO)c1 | CN(C)c1cccc([NH])c1 + O=[C]CO | 86.5 |
| formyl | CN(C)c1cccc(NC(=O)CC=O)c1 | CN(C)c1cccc([NH])c1 + O=[C]CC=O | 86.8 |
| acetyl | CC(=O)CC(=O)Nc1cccc(N(C)C)c1 | CC(=O)C[C]=O + CN(C)c1cccc([NH])c1 | 86.8 |
| carbamoyl | CN(C)c1cccc(NC(=O)CC(N)=O)c1 | CN(C)c1cccc([NH])c1 + NC(=O)C[C]=O | 87.1 |
| nitro | CN(C)c1cccc(NC(=O)C[N+](=O)[O-])c1 | CN(C)c1cccc([NH])c1 + O=[C]C[N+](=O)[O-] | 87.6 |
| methoxycarbonyl | COC(=O)CC(=O)Nc1cccc(N(C)C)c1 | COC(=O)C[C]=O + CN(C)c1cccc([NH])c1 | 87.7 |
| fluoro | CN(C)c1cccc(NC(=O)CF)c1 | CN(C)c1cccc([NH])c1 + O=[C]CF | 87.9 |
| acetamido | CC(=O)NCC(=O)Nc1cccc(N(C)C)c1 | CC(=O)NC[C]=O + CN(C)c1cccc([NH])c1 | 88.0 |
| methylsulfonyl | CN(C)c1cccc(NC(=O)CS(C)(=O)=O)c1 | CN(C)c1cccc([NH])c1 + CS(=O)(=O)C[C]=O | 89.5 |

| substituent | molecule | product | bond dissociation enthalpy (kcal/mol) |
| --- | --- | --- | --- |
| dimethylamino | CN(C)c1c[nH]cn1 | CN(C)C1=C[N]C=N1 + [H] | 79.8 |
| amino | Nc1c[nH]cn1 | NC1=C[N]C=N1 + [H] | 82.1 |
| methoxy | COc1c[nH]cn1 | COC1=C[N]C=N1 + [H] | 84.6 |
| cyclopropyl | c1nc(C2CC2)c[nH]1 | C1=NC(C2CC2)=C[N]1 + [H] | 89.1 |
| acetamido | CC(=O)Nc1c[nH]cn1 | CC(=O)NC1=C[N]C=N1 + [H] | 89.5 |
| phenyl | c1ccc(-c2c[nH]cn2)cc1 | C1=NC(c2ccccc2)=C[N]1 + [H] | 90.6 |
| vinyl | C=Cc1c[nH]cn1 | C=CC1=C[N]C=N1 + [H] | 91.0 |
| fluoro | Fc1c[nH]cn1 | FC1=C[N]C=N1 + [H] | 92.1 |
| acetoxy | CC(=O)Oc1c[nH]cn1 | CC(=O)OC1=C[N]C=N1 + [H] | 92.5 |
| chloro | Clc1c[nH]cn1 | ClC1=C[N]C=N1 + [H] | 93.0 |
| benzyl | c1ccc(Cc2c[nH]cn2)cc1 | C1=NC(Cc2ccccc2)=C[N]1 + [H] | 93.3 |
| ethyl | CCc1c[nH]cn1 | CCC1=C[N]C=N1 + [H] | 93.8 |
| hydroxymethyl | OCc1c[nH]cn1 | OCC1=C[N]C=N1 + [H] | 94.0 |
| isopropyl | CC(C)c1c[nH]cn1 | CC(C)C1=C[N]C=N1 + [H] | 94.0 |
| aminomethyl | NCc1c[nH]cn1 | NCC1=C[N]C=N1 + [H] | 94.1 |
| tert-butyl | CC(C)(C)c1c[nH]cn1 | CC(C)(C)C1=C[N]C=N1 + [H] | 94.4 |
| acetyl | CC(=O)c1c[nH]cn1 | CC(=O)C1=C[N]C=N1 + [H] | 97.9 |
| carbamoyl | NC(=O)c1c[nH]cn1 | NC(=O)C1=C[N]C=N1 + [H] | 98.1 |
| methoxycarbonyl | COC(=O)c1c[nH]cn1 | COC(=O)C1=C[N]C=N1 + [H] | 98.7 |
| cyano | N#Cc1c[nH]cn1 | N#CC1=C[N]C=N1 + [H] | 99.0 |